Reaction thermochemistry, computed (isolated molecules, 298.15 K, ±0.7 kcal/mol)

reaction                                                                          type                                                 reaction enthalpy (kcal/mol)  Gibbs energy of reaction (kcal/mol)
CSCC=CC(=O)CC(C)=O + BrBr (bromine) = CSCC(Br)C(Br)C(=O)CC(C)=O                   addition of bromine to the C=C bond                  -25.8                         -12.9
CSCC=CC(=O)CC(C)=O + Cl (hydrogen chloride) = CSCCC(Cl)C(=O)CC(C)=O               addition of hydrogen chloride to the C=C bond        -12.9                         -1.0
CSCC=CC(=O)CC(C)=O + [H][H] (hydrogen) = CSCC=CC(O)CC(C)=O                        hydrogenation of the C=O bond                        -13.4                         -4.8
CSCC=CC(=O)CC(C)=O + CO (methanol) = COC(C)(O)CC(=O)C=CCSC                        addition of methanol to the carbonyl group           -9.5                          4.2
CSCC=CC(=O)CC(F)(F)F + C#N (hydrogen cyanide) = CSCC=CC(O)(C#N)CC(F)(F)F          addition of hydrogen cyanide to the carbonyl group   -7.2                          4.0
CSCC=CC(=O)CC(F)(F)F + [H][H] (hydrogen) = CSCC=CC(O)CC(F)(F)F                    hydrogenation of the C=O bond                        -14.8                         -6.3
CSCC=CC(=O)CC(F)(F)F + Cl (hydrogen chloride) = CSCC(Cl)CC(=O)CC(F)(F)F           addition of hydrogen chloride to the C=C bond        -14.6                         -3.1
CSCC=CC(=O)CC(F)(F)F + O (water) = CSCCC(O)C(=O)CC(F)(F)F                         addition of water to the C=C bond                    -9.3                          2.7
CSCC=CC(=O)CC(N)=O + O (water) = CSCC=CC(=O)CC(=O)O + N (ammonia)                 hydrolysis of the C(=O)-N bond                       2.8                           3.2
CSCC=CC(=O)CC(N)=O + OO (hydrogen peroxide) = CS(=O)CC=CC(=O)CC(N)=O + O (water)  oxidation of the sulfur atom with hydrogen peroxide  -51.5                         -49.5
CSCC=CC(=O)CC(N)=O + Br (hydrogen bromide) = CSCC(Br)CC(=O)CC(N)=O                addition of hydrogen bromide to the C=C bond         -14.7                         -2.8
CSCC=CC(=O)CC(N)=O + C (methane) = CC(N)=O (acetamide) + CSCC=CC(C)=O             exchange of groups with methane                      2.6                           -1.3
CSCC=CC(=O)CC1CC1 + C=CC=C (1,3-butadiene) = CSCC1CC=CCC1C(=O)CC1CC1              Diels-Alder reaction with 1,3-butadiene              -36.9                         -21.9
CSCC=CC(=O)CC1CC1 + [H][H] (hydrogen) = CSCC=CC(O)CC1CC1                          hydrogenation of the C=O bond                        -12.4                         -3.9
CSCC=CC(=O)CC1CC1 + Br (hydrogen bromide) = CSCC(Br)CC(=O)CC1CC1                  addition of hydrogen bromide to the C=C bond         -16.0                         -5.1
CSCC=CC(=O)CC1CC1 + [H][H] (hydrogen) = CCCCC(=O)C=CCSC                           opening of the three-membered ring with hydrogen     -36.3                         -28.7
CSCC=CC(=O)CCN + Cl (hydrogen chloride) = CSCCC(Cl)C(=O)CCN                       addition of hydrogen chloride to the C=C bond        -11.4                         -0.4
CSCC=CC(=O)CCN + C (methane) = CCN (ethylamine) + CSCC=CC(C)=O                    exchange of groups with methane                      3.5                           0.9
CSCC=CC(=O)CCN + CO (methanol) = COC(O)(C=CCSC)CCN                                addition of methanol to the carbonyl group           -4.7                          8.8
CSCC=CC(=O)CCN + Br (hydrogen bromide) = CSCC(Br)CC(=O)CCN                        addition of hydrogen bromide to the C=C bond         -17.2                         -5.3
CSCC=CC(=O)CCc1ccccc1 + Br (hydrogen bromide) = CSCCC(Br)C(=O)CCc1ccccc1          addition of hydrogen bromide to the C=C bond         -14.8                         -3.4
CSCC=CC(=O)CCc1ccccc1 + [H][H] (hydrogen) = CSCC=CC(O)CCc1ccccc1                  hydrogenation of the C=O bond                        -11.6                         -3.3
CSCC=CC(=O)CCc1ccccc1 + CN (methylamine) = CN=C(C=CCSC)CCc1ccccc1 + O (water)     imine formation with methylamine                     0.5                           1.3
CSCC=CC(=O)CCc1ccccc1 + Cl (hydrogen chloride) = CSCCC(Cl)C(=O)CCc1ccccc1         addition of hydrogen chloride to the C=C bond        -12.3                         -0.8
CSCC=CC(=O)CF + Br (hydrogen bromide) = CSCC(Br)CC(=O)CF                          addition of hydrogen bromide to the C=C bond         -16.6                         -4.6
CSCC=CC(=O)CF + ClCl (chlorine) = CSCC=CC(=O)C(F)Cl + Cl (hydrogen chloride)      chlorination of a saturated carbon                   -28.7                         -27.7
CSCC=CC(=O)CF + C#N (hydrogen cyanide) = CSCC=CC(O)(C#N)CF                        addition of hydrogen cyanide to the carbonyl group   -9.8                          2.0
CSCC=CC(=O)CF + O (water) = CSCC=CC(O)(O)CF                                       hydration of the carbonyl group                      -5.7                          6.5
CSCC=CC(=O)CN + Br (hydrogen bromide) = CSCCC(Br)C(=O)CN                          addition of hydrogen bromide to the C=C bond         -14.7                         -2.6
CSCC=CC(=O)CN + O (water) = CSCC(O)CC(=O)CN                                       addition of water to the C=C bond                    -10.7                         0.9
CSCC=CC(=O)CN + CO (methanol) = COC(O)(C=CCSC)CN                                  addition of methanol to the carbonyl group           -8.5                          5.2
CSCC=CC(=O)CN + Cl (hydrogen chloride) = CSCCC(Cl)C(=O)CN                         addition of hydrogen chloride to the C=C bond        -11.3                         1.2